Calculated electron affinities of radicals (isolated molecules, 298.15 K, from a machine-learned potential, ±0.5 kcal/mol)

| radical | anion | electron affinity (kcal/mol) |
| --- | --- | --- |
| C=CCN(C)C(=O)[CH]O | C=CCN(C)C(=O)[CH-]O | 26.9 |
| OB(O)C1CN=N[N]1 | OB(O)C1CN=N[N-]1 | 52.3 |
| NCOC(=O)[C](O)C=O | NCOC(=O)[C-](O)C=O | 53.8 |
| C=CC1COC([O])C1 | C=CC1COC([O-])C1 | 55.9 |
| C=CCN(C)C(=O)C[O] | C=CCN(C)C(=O)C[O-] | 56.1 |
| NCOC(=O)C([O])C=O | NCOC(=O)C([O-])C=O | 66.2 |
| [O]B(O)C1CN=NN1 | [O-]B(O)C1CN=NN1 | 81.0 |